Electron affinities of radicals, calculated (gas phase, 298.15 K, ±0.03 eV)

radical: anion | electron affinity (eV)
- [NH]CC=Cc1cccc(N)c1: [NH-]CC=Cc1cccc(N)c1 | 1.133
- [NH]c1cccc(C=CCN)c1: [NH-]c1cccc(C=CCN)c1 | 1.782
- [C]#Cc1cc(C(C)C)nc(Cc2ccccc2)n1: [C-]#Cc1cc(C(C)C)nc(Cc2ccccc2)n1 | 3.740
- C=NC(=O)[CH]CF: C=NC(=O)[CH-]CF | 2.453
- [CH2]C(=O)NC1CCC(S(C)(=O)=O)C(C(C)=O)C1: [CH2-]C(=O)NC1CCC(S(C)(=O)=O)C(C(C)=O)C1 | 2.080
- CC(=O)[N]C1CCC(S(C)(=O)=O)C(C(C)=O)C1: CC(=O)[N-]C1CCC(S(C)(=O)=O)C(C(C)=O)C1 | 3.202
- CC(=O)NC1CC[C](S(C)(=O)=O)C(C(C)=O)C1: CC(=O)NC1CC[C-](S(C)(=O)=O)C(C(C)=O)C1 | 2.489
- [CH2]S(=O)(=O)C1CCC(NC(C)=O)CC1C(C)=O: [CH2-]S(=O)(=O)C1CCC(NC(C)=O)CC1C(C)=O | 2.537
- CC(=O)NC1CCC(S(C)(=O)=O)[C](C(C)=O)C1: CC(=O)NC1CCC(S(C)(=O)=O)[C-](C(C)=O)C1 | 2.549
- [CH2]S(=O)(=O)CC(=O)C(=O)COC(F)(F)F: [CH2-]S(=O)(=O)CC(=O)C(=O)COC(F)(F)F | 3.088
- CS(=O)(=O)[CH]C(=O)C(=O)COC(F)(F)F: CS(=O)(=O)[CH-]C(=O)C(=O)COC(F)(F)F | 3.952
- CS(=O)(=O)CC(=O)C(=O)[CH]OC(F)(F)F: CS(=O)(=O)CC(=O)C(=O)[CH-]OC(F)(F)F | 3.216
- CC[C]1CC(C)CCC1=O: CC[C-]1CC(C)CCC1=O | 1.547
- CCC1CC(C)C[CH]C1=O: CCC1CC(C)C[CH-]C1=O | 1.686